Conformers of O=C(N[C@@H]1c2cc3ncncc3cc2C[C@H]1F)[C@@H]1CCS[C@@H](F)C1 (calculated, gas phase, atoms numbered as in the SMILES, hydrogens last, from a machine-learned potential, ±0.004 eV)

| conformer | shape | energy above the lowest (eV) |
| --- | --- | --- |
| 1 | O1-C2-N3-C4 9°; C2-N3-C4-C5 59°; O1-C2-C18-C19 41°; C2 on C18 equatorial; F23 on C22 axial | 0.000 |
| 2 | O1-C2-N3-C4 -5°; C2-N3-C4-C5 -170°; O1-C2-C18-C19 69°; C2 on C18 equatorial; F23 on C22 axial | 0.003 |
| 3 | O1-C2-N3-C4 3°; C2-N3-C4-C5 64°; O1-C2-C18-C19 66°; C2 on C18 equatorial; F23 on C22 axial | 0.005 |
| 4 | O1-C2-N3-C4 -3°; C2-N3-C4-C5 -173°; O1-C2-C18-C19 46°; C2 on C18 equatorial; F23 on C22 axial | 0.008 |
| 5 | O1-C2-N3-C4 -5°; C2-N3-C4-C5 -111°; O1-C2-C18-C19 66°; C2 on C18 equatorial; F23 on C22 axial | 0.019 |